Conformers (computed, isolated molecules, atoms numbered as in the SMILES, hydrogens last, from a machine-learned potential, ±0.1 kcal/mol)

**CN(C)CNc1cccc(CN)c1**

| conformer | shape | energy above the lowest (kcal/mol) |
| --- | --- | --- |
| 1 | C1-N2-C4-N5 -176°; N2-C4-N5-C6 60°; C4-N5-C6-C7 -168°; C9-C10-C11-N12 94°; C10-C11-N12-H28 -58° | 0.00 |
| 2 | C1-N2-C4-N5 -174°; N2-C4-N5-C6 84°; C4-N5-C6-C7 155°; C9-C10-C11-N12 168°; C10-C11-N12-H28 -53° | 0.14 |
| 3 | C1-N2-C4-N5 -62°; N2-C4-N5-C6 -63°; C4-N5-C6-C7 -10°; C9-C10-C11-N12 -88°; C10-C11-N12-H28 -57° | 0.32 |
| 4 | C1-N2-C4-N5 -176°; N2-C4-N5-C6 60°; C4-N5-C6-C7 15°; C9-C10-C11-N12 147°; C10-C11-N12-H28 178° | 0.33 |
| 5 | C1-N2-C4-N5 -62°; N2-C4-N5-C6 -60°; C4-N5-C6-C7 -15°; C9-C10-C11-N12 137°; C10-C11-N12-H28 178° | 0.33 |

**c1ccc(CO[C@]23CNCC[C@@H]2CCSC3)cc1**

| conformer | shape | energy above the lowest (kcal/mol) |
| --- | --- | --- |
| 1 | C3-C4-C5-O6 -122°; C4-C5-O6-C7 177°; C5-O6-C7-C8 -75° | 0.00 |
| 2 | C3-C4-C5-O6 -79°; C4-C5-O6-C7 169°; C5-O6-C7-C8 -76° | 0.02 |
| 3 | C3-C4-C5-O6 -81°; C4-C5-O6-C7 169°; C5-O6-C7-C8 -71° | 0.78 |
| 4 | C3-C4-C5-O6 -120°; C4-C5-O6-C7 76°; C5-O6-C7-C8 -84° | 1.30 |
| 5 | C3-C4-C5-O6 178°; C4-C5-O6-C7 162°; C5-O6-C7-C8 -65° | 4.07 |

**C=C[C@](N)(C#N)C[S@](C)=O**

| conformer | shape | energy above the lowest (kcal/mol) |
| --- | --- | --- |
| 1 | C1-C2-C3-N4 -12°; C2-C3-N4-H14 170°; C2-C3-C7-S8 168°; C3-C7-S8-C9 171°; hydrogen bond N4-H···O10 2.08 Å | 0.00 |
| 2 | C1-C2-C3-N4 125°; C2-C3-N4-H14 179°; C2-C3-C7-S8 -176°; C3-C7-S8-C9 -97° | 1.51 |
| 3 | C1-C2-C3-N4 125°; C2-C3-N4-H14 59°; C2-C3-C7-S8 -57°; C3-C7-S8-C9 93°; hydrogen bond N4-H···O10 2.11 Å | 2.27 |
| 4 | C1-C2-C3-N4 126°; C2-C3-N4-H14 -55°; C2-C3-C7-S8 -56°; C3-C7-S8-C9 -92° | 2.77 |
| 5 | C1-C2-C3-N4 6°; C2-C3-N4-H14 172°; C2-C3-C7-S8 171°; C3-C7-S8-C9 172°; hydrogen bond N4-H···O10 2.16 Å | 2.86 |

**C=C[C@](N)(C#N)C[S@@](C)=O**

| conformer | shape | energy above the lowest (kcal/mol) |
| --- | --- | --- |
| 1 | C1-C2-C3-N4 -14°; C2-C3-N4-H14 -62°; C2-C3-C7-S8 176°; C3-C7-S8-C9 -89°; hydrogen bond N4-H···O10 2.02 Å | 0.00 |
| 2 | C1-C2-C3-N4 120°; C2-C3-N4-H14 50°; C2-C3-C7-S8 -75°; C3-C7-S8-C9 -93°; hydrogen bond N4-H···O10 2.15 Å | 0.99 |
| 3 | C1-C2-C3-N4 3°; C2-C3-N4-H14 78°; C2-C3-C7-S8 -56°; C3-C7-S8-C9 -170°; hydrogen bond N4-H···O10 2.10 Å | 1.18 |
| 4 | C1-C2-C3-N4 127°; C2-C3-N4-H14 -58°; C2-C3-C7-S8 -167°; C3-C7-S8-C9 -177° | 2.25 |
| 5 | C1-C2-C3-N4 126°; C2-C3-N4-H14 -52°; C2-C3-C7-S8 -172°; C3-C7-S8-C9 100° | 2.44 |

**Clc1c(/C=C/[C@]23CCCO[C@H]2CCC3)cccc1Cc1ncco1**

| conformer | shape | energy above the lowest (kcal/mol) |
| --- | --- | --- |
| 1 | C2-C3-C4-C5 -149°; C4-C5-C6-C7 -119°; C17-C18-C19-C20 -9°; C18-C19-C20-N21 99°; C5 on C6 equatorial; C14 on C6 axial; C12 on C11 equatorial | 0.00 |
| 2 | C2-C3-C4-C5 148°; C4-C5-C6-C7 115°; C17-C18-C19-C20 -13°; C18-C19-C20-N21 100°; C5 on C6 equatorial; C14 on C6 axial; C12 on C11 equatorial | 0.87 |
| 3 | C2-C3-C4-C5 -38°; C4-C5-C6-C7 -119°; C17-C18-C19-C20 -112°; C18-C19-C20-N21 -143°; C5 on C6 equatorial; C14 on C6 axial; C12 on C11 equatorial | 2.60 |
| 4 | C2-C3-C4-C5 -148°; C4-C5-C6-C7 -12°; C17-C18-C19-C20 -80°; C18-C19-C20-N21 108°; C5 on C6 axial; C14 on C6 equatorial; C12 on C11 axial | 2.99 |
| 5 | C2-C3-C4-C5 162°; C4-C5-C6-C7 -100°; C17-C18-C19-C20 -107°; C18-C19-C20-N21 -139°; C5 on C6 axial; C14 on C6 equatorial; C12 on C11 axial | 3.24 |

**CC(=O)OCC(=O)/C=C(/O)P(C)C**

| conformer | shape | energy above the lowest (kcal/mol) |
| --- | --- | --- |
| 1 | C1-C2-O4-C5 172°; C2-O4-C5-C6 -71°; O4-C5-C6-O7 -5°; C5-C6-C8-C9 175°; C8-C9-O10-H20 -176° | 0.00 |
| 2 | C1-C2-O4-C5 172°; C2-O4-C5-C6 -71°; O4-C5-C6-O7 -5°; C5-C6-C8-C9 173°; C8-C9-O10-H20 3° | 0.16 |
| 3 | C1-C2-O4-C5 171°; C2-O4-C5-C6 -75°; O4-C5-C6-O7 0°; C5-C6-C8-C9 -173°; C8-C9-O10-H20 -4° | 0.63 |
| 4 | C1-C2-O4-C5 -178°; C2-O4-C5-C6 -73°; O4-C5-C6-O7 161°; C5-C6-C8-C9 -174°; C8-C9-O10-H20 -3° | 0.99 |
| 5 | C1-C2-O4-C5 173°; C2-O4-C5-C6 -73°; O4-C5-C6-O7 -1°; C5-C6-C8-C9 -167°; C8-C9-O10-H20 -175° | 1.65 |